## Tautomers, computed (gas phase, 298.15 K, machine-learned potential, ±2 kJ/mol)

| tautomer A | tautomer B | ΔH (A to B) (kJ/mol) | ΔG (A to B) (kJ/mol) | B at equilibrium (%) |
| --- | --- | --- | --- | --- |
| CC=C1C=CC(C)=CN1 | CCc1ccc(C)cn1 | -90 | -91 | >99 |
| CC=C1C=CC(C2CC2)=CN1 | CCc1ccc(C2CC2)cn1 | -91 | -88 | >99 |
| CCC1=CNC(=Cc2ccccc2)C=C1 | CCc1ccc(Cc2ccccc2)nc1 | -74 | -75 | >99 |
| CC=C1C=CC(N(C)C)=CN1 | CCc1ccc(N(C)C)cn1 | -96 | -96 | >99 |